Bond dissociation enthalpy by substituent, computed (isolated molecules, 298.15 K, ±0.5 kcal/mol)

substituent	molecule	product	bond dissociation enthalpy (kcal/mol)
nitro	CSCC(=O)OC[N+](=O)[O-]	CS[CH]C(=O)OC[N+](=O)[O-] + [H]	84.9
bromo	CSCC(=O)OCBr	CS[CH]C(=O)OCBr + [H]	85.2
trifluoromethyl	CSCC(=O)OCC(F)(F)F	CS[CH]C(=O)OCC(F)(F)F + [H]	85.3
ethynyl	C#CCOC(=O)CSC	C#CCOC(=O)[CH]SC + [H]	85.6
formyl	CSCC(=O)OCC=O	CS[CH]C(=O)OCC=O + [H]	85.7
cyclopropyl	CSCC(=O)OCC1CC1	CS[CH]C(=O)OCC1CC1 + [H]	86.1
methyl	CCOC(=O)CSC	CCOC(=O)[CH]SC + [H]	86.3
phenyl	CSCC(=O)OCc1ccccc1	CS[CH]C(=O)OCc1ccccc1 + [H]	86.6
tert-butyl	CSCC(=O)OCC(C)(C)C	CS[CH]C(=O)OCC(C)(C)C + [H]	86.6
methylsulfonyl	CSCC(=O)OCS(C)(=O)=O	CS[CH]C(=O)OCS(C)(=O)=O + [H]	87.2
carboxy	CSCC(=O)OCC(=O)O	CS[CH]C(=O)OCC(=O)O + [H]	87.3
methylthio	CSCOC(=O)CSC	CS[CH]C(=O)OCSC + [H]	87.6